Vibrations (calculated, gas phase, harmonic):

C[C@@H]1OCSCC[C@@H]2C[C@H](C(N)=O)N[C@H]21, C10H18N2O2S

Harmonic vibrations (cm^-1): 44, 55, 86, 108, 124, 168, 184, 231, 243, 257, 268, 310, 320, 342, 357, 399, 413, 444, 476, 500, 535, 565, 596, 646, 662, 680, 738, 760, 807, 833, 852, 862, 906, 931, 951, 975, 988, 1013, 1030, 1044, 1090, 1096, 1103, 1118, 1123, 1134, 1157, 1177, 1192, 1226, 1246, 1276, 1292, 1304, 1317, 1326, 1341, 1346, 1354, 1364, 1372, 1390, 1396, 1402, 1411, 1416, 1453, 1461, 1482, 1484, 1496, 1498, 1516, 1589, 1766, 3014, 3015, 3029, 3034, 3039, 3043, 3045, 3052, 3064, 3070, 3111, 3114, 3117, 3126, 3129, 3525, 3583, 3735
Zero-point energy: 749 kJ/mol
Entropy at 298.15 K (vibrations below 60 cm^-1 counted as 60): 502.8 J/(mol K)
Rotational constants (GHz): 1.080, 0.313, 0.274

COc1ccc(CC(=O)NO)cc1, C9H11NO3

Harmonic vibrations (cm^-1): 30, 40, 51, 98, 169, 208, 238, 258, 281, 331, 364, 368, 415, 427, 474, 488, 526, 575, 624, 648, 663, 741, 779, 829, 844, 863, 937, 954, 977, 979, 1032, 1081, 1095, 1127, 1183, 1196, 1202, 1215, 1231, 1272, 1292, 1330, 1337, 1354, 1437, 1455, 1471, 1480, 1507, 1517, 1557, 1574, 1628, 1666, 1718, 3024, 3063, 3093, 3111, 3161, 3173, 3178, 3208, 3221, 3567, 3635
Zero-point energy: 506 kJ/mol
Entropy at 298.15 K (vibrations below 60 cm^-1 counted as 60): 462.3 J/(mol K)
Rotational constants (GHz): 1.969, 0.360, 0.348

CO[C@@]1([N+](=O)[O-])CCN(/C=C/S)[C@@H](/C=N/c2cccnc2O)C1, C14H18N4O4S

Harmonic vibrations (cm^-1): 20, 24, 32, 42, 53, 77, 90, 99, 123, 129, 142, 169, 176, 187, 206, 236, 272, 286, 300, 316, 333, 349, 368, 379, 380, 393, 453, 466, 490, 501, 517, 530, 536, 567, 585, 590, 607, 624, 697, 742, 775, 777, 790, 805, 819, 845, 862, 876, 898, 915, 946, 950, 960, 977, 987, 990, 995, 1019, 1067, 1077, 1094, 1108, 1143, 1172, 1176, 1186, 1187, 1202, 1222, 1230, 1240, 1274, 1282, 1286, 1305, 1314, 1326, 1334, 1357, 1366, 1377, 1381, 1389, 1395, 1400, 1431, 1464, 1482, 1489, 1491, 1504, 1505, 1512, 1518, 1602, 1637, 1645, 1659, 1715, 2668, 3030, 3035, 3046, 3062, 3070, 3077, 3105, 3123, 3138, 3146, 3163, 3174, 3191, 3194, 3199, 3220, 3783
Zero-point energy: 845 kJ/mol
Entropy at 298.15 K (vibrations below 60 cm^-1 counted as 60): 651.1 J/(mol K)
Rotational constants (GHz): 0.306, 0.152, 0.113

CO[C@@]1([N+](=O)[O-])CCN(/C=C/S)[C@H](/C=N/c2cccnc2O)C1, C14H18N4O4S

Harmonic vibrations (cm^-1): 16, 24, 40, 47, 66, 77, 93, 100, 126, 132, 147, 161, 184, 185, 194, 218, 239, 259, 271, 305, 332, 346, 359, 374, 386, 400, 451, 457, 472, 490, 496, 528, 551, 570, 591, 598, 642, 650, 725, 746, 759, 776, 792, 799, 817, 833, 863, 884, 906, 920, 940, 950, 969, 969, 989, 997, 1010, 1018, 1063, 1082, 1101, 1113, 1119, 1154, 1183, 1191, 1200, 1216, 1230, 1245, 1254, 1262, 1280, 1284, 1303, 1316, 1322, 1341, 1350, 1362, 1374, 1383, 1385, 1397, 1403, 1428, 1473, 1477, 1489, 1499, 1505, 1507, 1516, 1527, 1612, 1636, 1644, 1657, 1704, 2669, 2983, 3034, 3042, 3062, 3082, 3100, 3102, 3110, 3151, 3152, 3162, 3173, 3189, 3197, 3199, 3220, 3775
Zero-point energy: 845 kJ/mol
Entropy at 298.15 K (vibrations below 60 cm^-1 counted as 60): 653.1 J/(mol K)
Rotational constants (GHz): 0.290, 0.159, 0.110

CC(C)[C@@H]1C=COC1, C7H12O

Harmonic vibrations (cm^-1): 80, 111, 191, 233, 250, 307, 335, 411, 442, 521, 668, 726, 822, 861, 910, 915, 931, 969, 973, 983, 1019, 1071, 1111, 1156, 1174, 1184, 1207, 1252, 1293, 1310, 1341, 1360, 1381, 1406, 1419, 1422, 1494, 1500, 1512, 1515, 1518, 1662, 2982, 3018, 3026, 3027, 3030, 3098, 3103, 3110, 3118, 3132, 3238, 3261
Zero-point energy: 467 kJ/mol
Entropy at 298.15 K (vibrations below 60 cm^-1 counted as 60): 370.7 J/(mol K)
Rotational constants (GHz): 4.070, 1.450, 1.129